# Bond strengths of COOC(C)CCS (computed, isolated molecules, 298.15 K, some bonds left out, machine-learned potential, ±0.5 kcal/mol)

bond: radicals formed, bond dissociation enthalpy (kcal/mol)
- O-O: C[O] + CC([O])CCS, 39.0
- C-O: [CH3] + CC(CCS)O[O], 66.3
- C-O: CO[O] + C[CH]CCS, 70.7
- C-S: [CH2]CC(C)OOC + [SH], 75.2
- C-C: [CH2]C(C)OOC + [CH2]S, 84.9
- S-H: COOC(C)CC[S] + [H], 86.6
- C-H: COOC(C)C[CH]S + [H], 93.9
- C-H: COOC(C)[CH]CS + [H], 98.6
- C-H: [CH2]C(CCS)OOC + [H], 102.8